**Geometry (calculated, gas phase, Å, at the energy minimum)**

NC(=O)c1cc(CO)cc(Cl)n1, C7H7ClN2O2

Rotational constants (GHz): 0.917, 0.633, 0.375

19
C7H7ClN2O2
Cl 0.72 -3.24 1.40
C -1.25 1.57 1.68
O 0.78 1.00 -3.04
H -0.60 2.44 1.73
C -0.54 0.49 0.92
H -0.30 1.65 -0.90
C -0.28 -0.75 1.49
H -0.58 -0.97 2.50
H 1.94 -1.03 -3.98
H 1.74 -1.95 -2.50
O -1.59 1.10 2.96
N 1.61 -1.11 -3.04
C -0.13 0.72 -0.39
C 0.39 -1.69 0.71
H -2.05 1.80 3.43
C 0.98 -0.06 -2.48
H -2.15 1.86 1.12
C 0.53 -0.30 -1.07
N 0.79 -1.50 -0.53

C#CCO[SiH2]COC, C5H10O2Si

Rotational constants (GHz): 1.727, 1.639, 0.955

18
C5H10O2Si
H -2.46 2.05 1.54
H 0.92 1.90 -2.29
H -1.89 -2.12 1.49
H 1.13 1.08 0.45
C -1.23 -1.42 0.96
C -2.11 1.07 1.37
C 0.04 1.46 -1.82
H -1.28 -1.65 -0.10
C 1.37 0.29 -0.28
O 0.08 -1.61 1.48
H 2.55 -1.42 1.53
H 1.56 -2.42 -0.45
H 2.33 0.56 -0.74
C -1.71 -0.05 1.18
H -0.73 1.30 -2.57
Si 1.43 -1.37 0.58
O 0.34 0.20 -1.26
H -0.33 2.14 -1.05

C[Si](C)(C)[C@@H]1CCC=C1C(F)(F)F, C9H15F3Si

Rotational constants (GHz): 0.904, 0.600, 0.443

28
C9H15F3Si
H 2.04 -1.49 2.50
C 1.92 -1.01 -0.79
F 1.77 2.08 0.51
H 0.60 -0.60 2.99
H -1.44 0.22 0.99
H -2.36 -0.92 -0.90
H 1.95 0.25 2.23
H -1.99 0.99 -2.92
H -0.64 -2.97 -0.36
F 0.16 2.43 1.90
C -1.10 2.10 -1.28
H 1.50 -1.24 -1.77
H -3.06 1.30 -1.55
C 1.37 -0.68 2.22
H -0.87 -0.76 -1.82
C -0.42 1.64 -0.22
H 0.51 -3.48 0.87
Si 0.61 -1.03 0.55
F 0.46 3.77 0.24
C -0.76 0.21 0.12
H -1.04 3.11 -1.65
C -1.54 -0.24 -1.14
C 0.48 2.48 0.60
C -0.21 -2.70 0.60
H 2.41 -0.04 -0.85
C -2.03 1.05 -1.83
H 2.69 -1.75 -0.57
H -1.01 -2.72 1.34

C=CO[C@@H](/C=C/C(=O)OC)S(C)(=O)=O, C8H12O5S

Rotational constants (GHz): 0.924, 0.340, 0.272

26
C8H12O5S
H 3.02 4.12 0.60
C 2.11 1.65 0.51
O 1.76 2.70 -0.24
H -0.73 -1.96 -3.07
H -0.44 -3.42 2.46
H 1.29 -0.22 1.24
H 2.34 4.47 -1.01
O -2.06 0.42 -2.19
C -1.25 -0.23 0.22
H 0.41 -0.91 -2.18
C -0.42 -1.61 -2.09
C 1.04 0.64 0.64
H -0.40 1.65 -0.51
O -0.82 -1.33 0.96
C -1.79 -2.07 1.59
O -2.86 -1.72 -1.22
H -2.15 0.22 0.64
H -0.17 -2.44 -1.44
C 2.77 3.71 -0.37
H 3.67 3.29 -0.82
S -1.82 -0.77 -1.43
C -1.47 -3.12 2.34
O 3.19 1.54 1.04
H -2.81 -1.73 1.43
C -0.16 0.78 0.08
H -2.25 -3.67 2.83

C=CO[C@@H](/C=C\C(=O)OC)S(C)(=O)=O, C8H12O5S

Rotational constants (GHz): 1.052, 0.377, 0.334

26
C8H12O5S
C 1.33 0.26 0.04
C 0.18 -0.62 0.41
C 1.28 1.59 -0.12
H 1.24 -4.03 2.18
C 0.07 2.40 0.11
H 1.13 -1.36 -2.36
C -0.96 4.44 -0.35
C 0.26 -3.62 2.37
O 0.70 -1.79 0.97
H 2.26 -0.26 -0.14
H -0.53 -0.11 1.05
O -1.13 0.16 -1.77
O -0.89 2.08 0.77
H 2.16 2.12 -0.45
H 0.66 -2.84 -1.45
H -1.12 -2.05 1.96
H -1.12 4.68 0.70
H -1.84 3.95 -0.75
H -0.41 -4.14 3.04
O 0.19 3.59 -0.49
S -0.81 -1.05 -1.07
C -0.14 -2.49 1.81
H -0.26 -2.34 -2.90
O -1.86 -1.92 -0.61
C 0.31 -2.00 -2.04
H -0.72 5.34 -0.92

C=Cc1cccc(C=C)c1CCCN1CCC1, C16H21N

Rotational constants (GHz): 0.763, 0.272, 0.208

38
C16H21N
H -1.66 -1.35 0.03
H 0.09 -1.39 0.01
C 0.71 -1.22 3.99
H 1.37 -2.80 2.02
C 0.98 1.23 -3.10
C 0.79 0.92 -1.75
H -2.23 1.65 -4.05
H 1.99 1.27 -3.49
N 0.53 -0.90 2.57
C -0.51 0.92 -1.21
H 1.91 0.85 0.14
H -3.20 0.43 -0.77
C -0.73 0.59 0.24
C 3.06 -0.03 -1.35
H 3.16 -0.36 -2.37
C 1.68 -1.77 2.23
H -3.80 2.71 -2.71
H 0.06 1.01 0.85
H 0.07 1.74 -4.96
C -2.98 1.15 -1.54
H 0.52 -0.40 4.68
C -1.38 1.47 -3.41
C -0.77 -0.92 0.49
H 2.31 -1.40 1.42
C 1.96 0.59 -0.91
H 2.85 -0.78 3.80
H 3.89 -0.23 -0.68
C -0.75 -1.26 1.97
H -1.53 -0.71 2.50
H -0.95 -2.34 2.12
C -1.60 1.19 -2.06
C 2.17 -1.61 3.68
C -3.97 1.94 -1.97
H 0.12 -2.10 4.30
H -1.66 1.04 0.59
H -4.97 1.85 -1.57
C -0.09 1.51 -3.92
H 2.57 -2.50 4.17